Bond dissociation enthalpies (calculated, isolated molecules, 298.15 K, machine-learned potential, ±0.02 eV)

CN=C(CCC#N)OC:

| bond | radicals formed | bond dissociation enthalpy (eV) |
| --- | --- | --- |
| C-C | [CH2]CC(=NC)OC + [C]#N | 5.240 |
| C-H | [CH2]OC(CCC#N)=NC + hydrogen atom ([H]) | 4.300 |
| C-O | CN=[C]CCC#N + methoxy radical (C[O]) | 4.085 |
| C-C | CN=[C]OC + [CH2]CC#N | 4.065 |
| C-H | CN=C(C[CH]C#N)OC + hydrogen atom ([H]) | 4.043 |
| C-H | CN=C([CH]CC#N)OC + hydrogen atom ([H]) | 4.013 |
| C-H | [CH2]N=C(CCC#N)OC + hydrogen atom ([H]) | 3.895 |
| C-N | methyl radical ([CH3]) + COC(=[N])CCC#N | 3.441 |
| C-C | [CH2]C(=NC)OC + [CH2]C#N | 3.277 |
| C-O | CN=C([O])CCC#N + methyl radical ([CH3]) | 3.075 |

O=CCOCBr:

| bond | radicals formed | bond dissociation enthalpy (eV) |
| --- | --- | --- |
| C-H | O=CCO[CH]Br + hydrogen atom ([H]) | 4.220 |
| C-H | O=[C]COCBr + hydrogen atom ([H]) | 3.863 |
| C-O | [O]CC=O + [CH2]Br | 3.763 |
| C-H | O=C[CH]OCBr + hydrogen atom ([H]) | 3.741 |
| C-C | formyl radical ([CH]=O) + [CH2]OCBr | 3.456 |
| C-O | [CH2]C=O + [O]CBr | 3.321 |
| C-Br | [CH2]OCC=O + bromine atom ([Br]) | 2.993 |